## Effects of one substituent, computed (isolated molecules, 298.15 K, from a machine-learned potential, ±0.6 kcal/mol)

### Bond dissociation enthalpy

| substituent | molecule | product | bond dissociation enthalpy (kcal/mol) |
| --- | --- | --- | --- |
| vinyl | C=CCNS(=O)(=O)CC#N | [CH2]C=C + N#CCS([NH])(=O)=O | 77.3 |
| formyl | N#CCS(=O)(=O)NCC=O | N#CCS([NH])(=O)=O + [CH2]C=O | 84.6 |
| methylthio | CSCNS(=O)(=O)CC#N | [CH2]SC + N#CCS([NH])(=O)=O | 85.8 |
| methoxycarbonyl | COC(=O)CNS(=O)(=O)CC#N | [CH2]C(=O)OC + N#CCS([NH])(=O)=O | 88.6 |
| carbamoyl | N#CCS(=O)(=O)NCC(N)=O | N#CCS([NH])(=O)=O + [CH2]C(N)=O | 90.3 |
| chloro | N#CCS(=O)(=O)NCCl | N#CCS([NH])(=O)=O + [CH2]Cl | 90.6 |
| trifluoromethyl | N#CCS(=O)(=O)NCC(F)(F)F | N#CCS([NH])(=O)=O + [CH2]C(F)(F)F | 91.2 |
| bromo | N#CCS(=O)(=O)NCBr | N#CCS([NH])(=O)=O + [CH2]Br | 91.5 |
| isopropyl | CC(C)CNS(=O)(=O)CC#N | [CH2]C(C)C + N#CCS([NH])(=O)=O | 92.5 |
| tert-butyl | CC(C)(C)CNS(=O)(=O)CC#N | [CH2]C(C)(C)C + N#CCS([NH])(=O)=O | 93.3 |
| aminomethyl | N#CCS(=O)(=O)NCCN | N#CCS([NH])(=O)=O + [CH2]CN | 94.8 |
| benzyl | N#CCS(=O)(=O)NCCc1ccccc1 | N#CCS([NH])(=O)=O + [CH2]Cc1ccccc1 | 95.4 |

| substituent | molecule | product | bond dissociation enthalpy (kcal/mol) |
| --- | --- | --- | --- |
| dimethylamino | CN(C)c1cccc2ccc(Cl)cc12 | CN(C)c1cccc2c[c]c(Cl)cc12 + [H] | 114.5 |
| hydroxy | Oc1cccc2ccc(Cl)cc12 | Oc1cccc2c[c]c(Cl)cc12 + [H] | 114.5 |
| benzyl | Clc1ccc2cccc(Cc3ccccc3)c2c1 | Clc1[c]cc2cccc(Cc3ccccc3)c2c1 + [H] | 114.5 |
| carbamoyl | NC(=O)c1cccc2ccc(Cl)cc12 | NC(=O)c1cccc2c[c]c(Cl)cc12 + [H] | 114.5 |
| acetyl | CC(=O)c1cccc2ccc(Cl)cc12 | CC(=O)c1cccc2c[c]c(Cl)cc12 + [H] | 114.5 |
| hydroxymethyl | OCc1cccc2ccc(Cl)cc12 | OCc1cccc2c[c]c(Cl)cc12 + [H] | 114.5 |
| methyl | Cc1cccc2ccc(Cl)cc12 | Cc1cccc2c[c]c(Cl)cc12 + [H] | 114.6 |
| isopropyl | CC(C)c1cccc2ccc(Cl)cc12 | CC(C)c1cccc2c[c]c(Cl)cc12 + [H] | 114.6 |
| vinyl | C=Cc1cccc2ccc(Cl)cc12 | C=Cc1cccc2c[c]c(Cl)cc12 + [H] | 114.6 |
| methylthio | CSc1cccc2ccc(Cl)cc12 | CSc1cccc2c[c]c(Cl)cc12 + [H] | 114.6 |
| fluoro | Fc1cccc2ccc(Cl)cc12 | Fc1cccc2c[c]c(Cl)cc12 + [H] | 114.6 |
| mercapto | Sc1cccc2ccc(Cl)cc12 | Sc1cccc2c[c]c(Cl)cc12 + [H] | 114.7 |

### Deprotonation enthalpy

| substituent | molecule | product | deprotonation enthalpy (kcal/mol) |
| --- | --- | --- | --- |
| formyl | O=CCNS(=O)(=O)CCO | O=C[CH-]NS(=O)(=O)CCO | 331.8 |
| acetyl | CC(=O)CNS(=O)(=O)CCO | CC(=O)[CH-]NS(=O)(=O)CCO | 333.6 |
| nitro | O=[N+]([O-])CNS(=O)(=O)CCO | O=[N+]([O-])[CH-]NS(=O)(=O)CCO | 333.9 |
| carboxy | O=C(O)CNS(=O)(=O)CCO | O=C(O)[CH-]NS(=O)(=O)CCO | 342.4 |
| cyano | N#CCNS(=O)(=O)CCO | N#C[CH-]NS(=O)(=O)CCO | 344.3 |
| carbamoyl | NC(=O)CNS(=O)(=O)CCO | NC(=O)[CH-]NS(=O)(=O)CCO | 345.7 |
| methoxycarbonyl | COC(=O)CNS(=O)(=O)CCO | COC(=O)[CH-]NS(=O)(=O)CCO | 346.3 |
| methylsulfonyl | CS(=O)(=O)CNS(=O)(=O)CCO | CS(=O)(=O)[CH-]NS(=O)(=O)CCO | 347.6 |